Calculated enthalpies of isomers of C6H11NO2 (gas phase, 298.15 K, from a machine-learned potential, ±0.19 kcal/mol)

| isomer | enthalpy above the lowest of these (kcal/mol) |
| --- | --- |
| C/N=C(\CC(C)=O)OC | 0.0 |
| C/N=C(/CC(C)=O)OC | 3.4 |